# Geometry (calculated, gas phase, Å, at the energy minimum)

37
C12H20N2O3
C 1.25 -0.94 -2.29
H -3.31 -0.82 -0.67
C -2.25 0.21 0.89
H 4.13 -0.15 1.00
N 0.64 -0.44 -1.19
H -3.14 1.95 1.80
H -1.99 0.18 -1.24
N -0.49 1.67 0.42
H 3.89 -0.51 2.72
H -2.74 -0.41 1.65
H 1.58 1.11 -2.95
C 0.15 -0.62 1.19
O 1.41 -2.14 -2.48
H -1.37 -2.21 -1.46
H 0.44 0.54 -1.09
H 0.71 -2.21 -0.15
H -1.67 3.43 0.75
H -0.13 -1.37 1.94
H 1.20 -0.07 -4.23
H -1.87 2.67 -0.83
C 1.56 -0.19 1.53
H 2.79 -0.08 -3.48
H -1.67 -2.46 0.25
O 1.90 0.92 1.84
C -1.35 -1.72 -0.48
C 0.09 -1.32 -0.17
C 3.78 -0.90 1.71
C -1.72 2.47 0.24
C -0.82 0.55 1.32
C 1.73 0.09 -3.29
C -2.28 -0.52 -0.45
O 2.41 -1.23 1.45
C -2.86 1.60 0.80
H 0.26 2.22 0.82
H -0.83 0.87 2.37
H -3.76 1.63 0.18
H 4.33 -1.82 1.59

Structure: COC(=O)[C@H]1[C@H]2NCC[C@H]2CC[C@H]1NC(C)=O